# Enthalpies of homolysis (computed, isolated molecules, 298.15 K, from a machine-learned potential, ±0.03 eV)

## c1ccc(-c2c[nH]c3cc(C4CC4)ccc23)cc1

bond: radicals formed | enthalpy of homolysis (eV)
C-C: phenyl radical ([c]1ccccc1) + [c]1c[nH]c2cc(C3CC3)ccc12 | 5.442
C-H: [c]1[nH]c2cc(C3CC3)ccc2c1-c1ccccc1 + hydrogen atom ([H]) | 5.165
C-H: [c]1c(C2CC2)ccc2c(-c3ccccc3)c[nH]c12 + hydrogen atom ([H]) | 4.911
C-H: [c]1ccc(-c2c[nH]c3cc(C4CC4)ccc23)cc1 + hydrogen atom ([H]) | 4.893
C-C: [c]1ccc2c(-c3ccccc3)c[nH]c2c1 + [CH]1CC1 | 4.882
C-H: [c]1cccc(-c2c[nH]c3cc(C4CC4)ccc23)c1 + hydrogen atom ([H]) | 4.872
C-H: [c]1cc(C2CC2)cc2[nH]cc(-c3ccccc3)c12 + hydrogen atom ([H]) | 4.871
C-H: [c]1cc2c(-c3ccccc3)c[nH]c2cc1C1CC1 + hydrogen atom ([H]) | 4.870
C-H: [c]1ccccc1-c1c[nH]c2cc(C3CC3)ccc12 + hydrogen atom ([H]) | 4.862
C-H: [CH]1CC1c1ccc2c(-c3ccccc3)c[nH]c2c1 + hydrogen atom ([H]) | 4.681
C-H: c1ccc(-c2c[nH]c3cc([C]4CC4)ccc23)cc1 + hydrogen atom ([H]) | 4.193
N-H: C1=C(c2ccccc2)c2ccc(C3CC3)cc2[N]1 + hydrogen atom ([H]) | 3.751

## c1ccc(-c2ccc3c(C4CC4)c[nH]c3c2)cc1

C-C: [c]1c[nH]c2cc(-c3ccccc3)ccc12 + [CH]1CC1 | 5.178
C-H: [c]1[nH]c2cc(-c3ccccc3)ccc2c1C1CC1 + hydrogen atom ([H]) | 5.169
C-C: phenyl radical ([c]1ccccc1) + [c]1ccc2c(C3CC3)c[nH]c2c1 | 5.126
C-H: [c]1c(-c2ccccc2)ccc2c(C3CC3)c[nH]c12 + hydrogen atom ([H]) | 4.914
C-H: [c]1ccc(-c2ccc3c(C4CC4)c[nH]c3c2)cc1 + hydrogen atom ([H]) | 4.894
C-H: [c]1cc2c(C3CC3)c[nH]c2cc1-c1ccccc1 + hydrogen atom ([H]) | 4.889
C-H: [c]1cc(-c2ccccc2)cc2[nH]cc(C3CC3)c12 + hydrogen atom ([H]) | 4.877
C-H: [c]1ccccc1-c1ccc2c(C3CC3)c[nH]c2c1 + hydrogen atom ([H]) | 4.874
C-H: [c]1cccc(-c2ccc3c(C4CC4)c[nH]c3c2)c1 + hydrogen atom ([H]) | 4.874
C-H: [CH]1CC1c1c[nH]c2cc(-c3ccccc3)ccc12 + hydrogen atom ([H]) | 4.708
C-H: c1ccc(-c2ccc3c([C]4CC4)c[nH]c3c2)cc1 + hydrogen atom ([H]) | 4.217
N-H: C1=C(C2CC2)c2ccc(-c3ccccc3)cc2[N]1 + hydrogen atom ([H]) | 3.790

## Brc1ccc2nc(-c3ccccc3)[nH]c2c1

C-C: Brc1ccc2n[c][nH]c2c1 + phenyl radical ([c]1ccccc1) | 5.407
C-H: Brc1ccc2nc(-c3[c]cccc3)[nH]c2c1 + hydrogen atom ([H]) | 4.982
C-H: Brc1c[c]c2nc(-c3ccccc3)[nH]c2c1 + hydrogen atom ([H]) | 4.973
C-H: Brc1[c]c2[nH]c(-c3ccccc3)nc2cc1 + hydrogen atom ([H]) | 4.971
C-H: Brc1[c]cc2nc(-c3ccccc3)[nH]c2c1 + hydrogen atom ([H]) | 4.956
C-H: Brc1ccc2nc(-c3cc[c]cc3)[nH]c2c1 + hydrogen atom ([H]) | 4.903
C-H: Brc1ccc2nc(-c3c[c]ccc3)[nH]c2c1 + hydrogen atom ([H]) | 4.894
N-H: Brc1ccc2c(c1)[N]C(c1ccccc1)=N2 + hydrogen atom ([H]) | 4.124
C-Br: bromine atom ([Br]) + [c]1ccc2nc(-c3ccccc3)[nH]c2c1 | 3.572